**Computed reaction enthalpies from bond strengths (isolated molecules, 298.15 K, bond dissociation enthalpies in kcal/mol, machine-learned potential, ±0.5 kcal/mol)**

CSc1ncccc1CN + ClCl (chlorine) -> CSc1ncccc1Cl + NCCl
Broken: C-C in CSc1ncccc1CN 97.1, Cl-Cl in ClCl (chlorine) 57.8
Formed: C-Cl in CSc1ncccc1Cl 96.8, C-Cl in NCCl 81.9
ΔH = 154.9 - 178.7 = -23.8 kcal/mol